## Computed geometry (isolated molecules, Å, at the energy minimum)

### O=[N+]([O-])c1nc(OC(F)(F)F)n([P@](CBr)[C@@H](Cl)Br)n1, C5H3Br2ClF3N4O3P

22
C5H3Br2ClF3N4O3P
O -0.5894 -3.4316 -1.7090
H 2.3354 -0.5400 2.9924
Br 3.3106 0.1289 0.8009
F -0.2659 4.1341 -1.4743
C -0.4248 -1.1716 -1.4431
N 0.0471 0.0123 0.1923
N -0.5390 0.0805 -1.9415
C 1.9504 -0.5889 1.9786
C -0.4107 2.8886 -1.8676
P 0.4725 0.4887 1.8194
H 1.7640 -1.6156 1.6765
H -0.7311 -1.6420 2.2921
Cl -0.3527 -0.6217 4.3791
N -0.6746 -2.3501 -2.2656
F 0.4567 2.6282 -2.8240
C -0.2367 0.7818 -0.8839
N -0.0813 -1.2977 -0.1884
F -1.6320 2.7152 -2.3286
O -0.9454 -2.1496 -3.4347
O -0.1772 2.1134 -0.7490
C -0.7496 -0.6203 2.6575
Br -2.5261 0.0572 2.3209

Rotational constants (GHz): 0.194, 0.156, 0.137

### C=CC[C@H]1CSC[C@H](OC(F)(F)F)[C@@H]1[C@H](CCC1CC1)NC(C)=O, C17H26F3NO2S

50
C17H26F3NO2S
C 1.2546 1.1071 -0.8066
H 3.6901 2.8582 -3.1979
H 0.3028 -1.4107 1.8716
C 2.6831 1.0681 -1.3669
O -3.2471 0.2712 -0.3519
C -2.8722 -0.8902 -0.2955
C 0.1756 0.9523 4.7686
H -1.9873 -0.7092 2.6277
C -1.2036 0.6184 5.2742
H 1.0165 0.7345 5.4087
H 1.3841 -0.9670 -0.2698
H -1.6224 0.0743 -2.3117
H -1.0808 0.7004 0.1845
C -0.6965 -0.0559 -2.8704
H 4.3431 4.0753 -1.9679
C -0.5931 -0.1909 4.1694
C 0.5792 -3.1073 -2.7307
H 1.3212 1.5003 0.2138
H 3.5566 2.6848 -0.1446
H 0.8651 3.0442 -1.6754
H 3.2303 0.2690 -0.8583
H -4.7895 -1.8031 -0.3050
C 0.3636 2.0814 -1.5835
H -1.4738 0.9645 2.6116
H -0.5843 2.2472 -1.0720
O -0.0896 -2.2406 -1.9664
C 3.8332 3.1433 -2.1636
C -3.7832 -2.0436 -0.6333
H 0.7993 0.2695 1.8701
C -0.0611 -0.3882 1.7236
H -3.7979 -2.1650 -1.7162
C 3.4012 2.3666 -1.1712
H 2.6644 0.8290 -2.4310
N -1.6021 -1.2382 0.0351
H 1.2651 -0.8437 -2.6609
H -0.9138 -0.5482 -3.8163
H -1.3397 -2.2028 -0.0556
H -3.4594 -2.9801 -0.1839
H -2.0082 1.2887 5.0094
C 0.6272 -0.3017 -0.6987
S 0.0082 1.5582 -3.2766
F 0.5224 -2.8049 -4.0331
F 0.0497 -4.3078 -2.5595
H -0.2523 -1.1824 4.4410
H 0.2812 1.8440 4.1666
H -1.2872 0.1713 6.2526
C -0.5669 -0.2550 0.2874
C -1.1205 -0.0593 2.7662
F 1.8792 -3.1781 -2.4144
C 0.3356 -0.8482 -2.0929

Rotational constants (GHz): 0.220, 0.158, 0.122

### CS(=O)(=O)/C=C\C=N/Cl, C4H6ClNO2S

15
C4H6ClNO2S
O 0.3863 1.5881 2.1924
C -1.3576 -0.1112 -1.5341
N -2.0473 -0.4997 -2.5451
H 2.8815 1.1849 0.9227
O 0.3964 1.8687 -0.2757
H -1.8111 -1.6697 -0.1046
H -0.8297 0.8176 -1.7068
C 2.1963 0.3476 0.8053
H 2.3342 -0.1261 -0.1622
H 2.3218 -0.3589 1.6207
C -0.4539 -0.3828 0.7851
C -1.2248 -0.7711 -0.2400
S 0.5777 1.0455 0.8827
Cl -2.9293 -1.9802 -2.3456
H -0.4405 -0.9526 1.7052

Rotational constants (GHz): 3.495, 0.481, 0.467

### C=C[C@H]1CCC[C@H](C(F)(F)F)[C@H]1CO, C10H15F3O

29
C10H15F3O
H 1.4960 -0.7158 -0.1837
C 2.4911 1.1069 0.0398
H -0.8745 1.3890 -2.2367
H -0.2695 -0.8216 3.2064
H 1.9708 -0.3924 2.2199
H 0.8075 1.8775 -2.0818
C -1.3968 -0.1546 1.4969
H -0.1270 -0.7065 -2.5937
C 0.1083 1.0731 -1.8704
C -1.2833 -1.3481 -0.6928
H 0.9805 1.0566 2.2494
H -2.2362 -2.7130 -1.9911
C -0.1506 -0.7619 2.1243
H -0.5006 -2.0563 -0.4418
H -2.2778 -0.7578 1.7204
H -0.0111 -1.7865 1.7711
H -0.1640 1.8192 0.0959
O 0.5751 -0.0515 -2.5945
C -2.2323 -1.7256 -1.5517
F 2.8797 1.1277 -1.2370
C 0.0011 0.8375 -0.3622
F 2.2817 2.3838 0.4071
H -2.1114 0.5579 -0.3943
H -3.0351 -1.0540 -1.8292
F 3.5441 0.6704 0.7482
H -1.5638 0.8365 1.9282
C 1.0814 0.0678 1.7935
C 1.2666 0.2454 0.2813
C -1.2498 -0.0038 -0.0218

Rotational constants (GHz): 1.009, 0.553, 0.421